# Acidities, computed (gas phase, 298.15 K, ±2 kJ/mol)

## CC(C)OS(C)(=O)=O

ion formed	atom	deprotonation enthalpy (kJ/mol)
[CH2-]S(=O)(=O)OC(C)C	C	1522

## CC(C=O)OS(C)(=O)=O

ion formed	atom	deprotonation enthalpy (kJ/mol)
C[C-](C=O)OS(C)(=O)=O	C	1444
[CH2-]S(=O)(=O)OC(C)C=O	C	1484